Conformers of CC(=O)N1CC[C@@H](C=O)C1 (calculated, isolated molecules, atoms numbered as in the SMILES, hydrogens last, ±0.4 kJ/mol)

conformer	shape	energy above the lowest (kJ/mol)
1	C1-C2-N4-C5 0°; C6-C7-C8-O9 -4°	0.0
2	C1-C2-N4-C5 -177°; C6-C7-C8-O9 119°	2.3
3	C1-C2-N4-C5 -178°; C6-C7-C8-O9 118°	4.4
4	C1-C2-N4-C5 -1°; C6-C7-C8-O9 -116°	4.4
5	C1-C2-N4-C5 0°; C6-C7-C8-O9 -4°	5.7